Enthalpies of isomers of C12H20FNO5, calculated (gas phase, 298.15 K, ±0.3 kcal/mol)

isomer: ΔH relative to the lowest isomer listed (kcal/mol)
COC(=O)[C@@]1(C(=O)O)C[C@@](N)(OC)CCCC[C@@H]1F: 0.0
COC(=O)[C@@]1(C(=O)O)C[C@](N)(OC)CCCC[C@H]1F: 0.2
COC(=O)[C@@]1(C(=O)O)C[C@@](N)(OC)CCCC[C@H]1F: 0.7
COC(=O)[C@@]1(C(=O)O)C[C@](N)(OC)CCCC[C@@H]1F: 1.7